# Reaction energies, calculated (isolated molecules, 298.15 K, from a machine-learned potential, ±0.03 eV)

| reaction | type | reaction enthalpy (eV) | ΔG (eV) |
| --- | --- | --- | --- |
| C=C(C)C(CP(C)C)(OC)OC + hydrogen chloride (Cl) -> COC(CP(C)C)(OC)C(C)(C)Cl | addition of hydrogen chloride to the C=C bond | -0.515 | -0.012 |
| C=C(C)C(CP(C)C)(OC)OC + 1,3-butadiene (C=CC=C) -> COC(CP(C)C)(OC)C1(C)CC=CCC1 | Diels-Alder reaction with 1,3-butadiene | -1.427 | -0.740 |